Computed reaction enthalpies from bond strengths (isolated molecules, 298.15 K, bond dissociation enthalpies in kcal/mol, machine-learned potential, ±0.5 kcal/mol)

CC(C)CSCC=O + [H][H] → C + CCCSCC=O; broken C-C in CC(C)CSCC=O 87.0, H-H in [H][H] 104.1; formed C-H in C 104.7, C-H in CCCSCC=O 97.2; ΔH 191.1 - 201.9 = -10.8 kcal/mol